## Electron affinities of radicals, calculated (gas phase, 298.15 K, from a machine-learned potential, ±0.6 kcal/mol)

radical: anion; electron affinity (kcal/mol)
- [CH2]C(=O)Nc1ccc2nc(N)[nH]c2c1: [CH2-]C(=O)Nc1ccc2nc(N)[nH]c2c1; 40.9
- CC(=O)OC[N]c1cccc(C2CC2)c1: CC(=O)OC[N-]c1cccc(C2CC2)c1; 47.9
- [CH2]C(=O)OCNc1cccc(C2CC2)c1: [CH2-]C(=O)OCNc1cccc(C2CC2)c1; 50.8
- CC(=O)Nc1ccc2nc([NH])[nH]c2c1: CC(=O)Nc1ccc2nc([NH-])[nH]c2c1; 54.8
- CC(=O)[N]c1ccc2nc(N)[nH]c2c1: CC(=O)[N-]c1ccc2nc(N)[nH]c2c1; 56.9
- CC(=O)Nc1ccc2c(c1)[N]C(N)=N2: CC(=O)Nc1ccc2nc(N)[n-]c2c1; 65.4